# Computed conformers (isolated molecules, atoms numbered as in the SMILES, hydrogens last, machine-learned potential, ±0.004 eV)

## C#Cc1nsnc1N(C=C)[C@@H]1CCC[C@@H](C(F)F)C1

conformer: shape, energy above the lowest (eV)
- 1: N6-C7-N8-C9 135°; C7-N8-C9-C10 -168°; C7-N8-C11-C12 79°; C14-C15-C16-F17 -175°; N8 on C11 equatorial; C16 on C15 axial, 0.000
- 2: N6-C7-N8-C9 24°; C7-N8-C9-C10 -172°; C7-N8-C11-C12 -126°; C14-C15-C16-F17 -59°; N8 on C11 equatorial; C16 on C15 axial, 0.045
- 3: N6-C7-N8-C9 -128°; C7-N8-C9-C10 11°; C7-N8-C11-C12 -93°; C14-C15-C16-F17 61°; N8 on C11 equatorial; C16 on C15 axial, 0.061
- 4: N6-C7-N8-C9 25°; C7-N8-C9-C10 1°; C7-N8-C11-C12 -128°; C14-C15-C16-F17 -61°; N8 on C11 equatorial; C16 on C15 axial, 0.063
- 5: N6-C7-N8-C9 139°; C7-N8-C9-C10 -168°; C7-N8-C11-C12 82°; C14-C15-C16-F17 -58°, 0.155

## C#Cc1nsnc1N(C=C)[C@@H]1CCC[C@H](C(F)F)C1

- 1: N6-C7-N8-C9 135°; C7-N8-C9-C10 -168°; C7-N8-C11-C12 82°; C14-C15-C16-F17 177°; N8 on C11 equatorial; C16 on C15 equatorial, 0.000
- 2: N6-C7-N8-C9 -134°; C7-N8-C9-C10 167°; C7-N8-C11-C12 47°; C14-C15-C16-F17 60°; N8 on C11 equatorial; C16 on C15 equatorial, 0.010
- 3: N6-C7-N8-C9 134°; C7-N8-C9-C10 -168°; C7-N8-C11-C12 81°; C14-C15-C16-F17 177°; N8 on C11 equatorial; C16 on C15 equatorial, 0.015
- 4: N6-C7-N8-C9 -121°; C7-N8-C9-C10 10°; C7-N8-C11-C12 49°; C14-C15-C16-F17 60°; N8 on C11 equatorial; C16 on C15 equatorial, 0.042
- 5: N6-C7-N8-C9 124°; C7-N8-C9-C10 -11°; C7-N8-C11-C12 78°; C14-C15-C16-F17 178°; N8 on C11 equatorial; C16 on C15 equatorial, 0.048